**Geometry and vibrations, computed (isolated molecules, Å, at the energy minimum)**

**O=C(CCCO)[C@H](O)B(O)O, C5H11BO5**

Harmonic vibrations (cm^-1): 12, 40, 68, 85, 102, 147, 182, 243, 250, 278, 328, 364, 406, 477, 485, 520, 545, 570, 616, 723, 734, 757, 826, 907, 930, 937, 1021, 1047, 1065, 1077, 1101, 1127, 1153, 1169, 1206, 1254, 1283, 1299, 1334, 1348, 1382, 1410, 1426, 1456, 1458, 1476, 1489, 1530, 1749, 2992, 3003, 3043, 3046, 3063, 3090, 3115, 3669, 3764, 3856, 3864
Zero-point energy: 111.4 kcal/mol
Entropy at 298.15 K (vibrations below 60 cm^-1 counted as 60): 466.7 J/(mol K)
Rotational constants (GHz): 1.733, 0.566, 0.454

22
C5H11BO5
O 1.17 0.06 -1.82
C 0.71 -0.38 -0.79
C 0.23 0.50 0.33
C 0.61 1.95 0.15
C 0.07 2.82 1.26
O -1.35 2.74 1.22
C 0.63 -1.89 -0.61
O 1.19 -2.53 -1.75
B -0.84 -2.45 -0.39
O -1.56 -2.07 0.70
O -1.34 -3.32 -1.29
H 0.61 0.09 1.27
H -0.85 0.39 0.40
H 0.23 2.32 -0.80
H 1.70 2.05 0.12
H 0.44 2.47 2.23
H 0.40 3.85 1.12
H -1.71 3.28 1.93
H 1.23 -2.12 0.28
H 1.50 -1.80 -2.31
H -2.42 -2.49 0.73
H -0.67 -3.47 -1.97

**O=C(CCCO)[C@H](O)CCl, C6H11ClO3**

Harmonic vibrations (cm^-1): 55, 74, 91, 95, 144, 184, 238, 262, 291, 324, 352, 420, 494, 523, 588, 624, 681, 746, 792, 868, 896, 900, 949, 992, 1030, 1073, 1101, 1128, 1149, 1198, 1217, 1243, 1267, 1299, 1335, 1352, 1368, 1386, 1390, 1428, 1443, 1471, 1479, 1490, 1519, 1760, 3010, 3039, 3047, 3068, 3089, 3101, 3108, 3131, 3170, 3738, 3826
Zero-point energy: 108.7 kcal/mol
Entropy at 298.15 K (vibrations below 60 cm^-1 counted as 60): 438.7 J/(mol K)
Rotational constants (GHz): 1.852, 0.689, 0.661

21
C6H11ClO3
O -0.32 0.07 2.04
C 0.17 0.21 0.94
C 0.74 -0.97 0.18
C -0.32 -2.03 -0.08
C -1.31 -1.61 -1.15
O -1.92 -0.35 -0.86
C 0.19 1.60 0.32
O 0.15 1.59 -1.09
C 1.42 2.37 0.76
Cl 2.94 1.55 0.33
H 1.53 -1.38 0.81
H 1.20 -0.63 -0.75
H -0.85 -2.24 0.86
H 0.15 -2.96 -0.39
H -0.79 -1.47 -2.10
H -2.08 -2.37 -1.30
H -2.42 -0.43 -0.05
H -0.66 2.13 0.74
H -0.66 1.11 -1.32
H 1.44 3.34 0.27
H 1.42 2.49 1.84

**O=C(CCCO)C(O)O, C5H10O4**

Harmonic vibrations (cm^-1): 54, 71, 132, 172, 180, 214, 266, 301, 357, 387, 491, 497, 513, 551, 642, 671, 779, 875, 887, 970, 1031, 1038, 1077, 1110, 1140, 1164, 1183, 1220, 1235, 1301, 1332, 1380, 1384, 1392, 1416, 1439, 1478, 1486, 1506, 1516, 1781, 3023, 3047, 3051, 3057, 3097, 3106, 3117, 3695, 3793, 3834
Zero-point energy: 99.3 kcal/mol
Entropy at 298.15 K (vibrations below 60 cm^-1 counted as 60): 409.1 J/(mol K)
Rotational constants (GHz): 2.483, 1.179, 0.934

19
C5H10O4
O 0.66 1.28 1.52
C 0.79 0.28 0.84
C 1.09 0.32 -0.63
C 0.12 1.22 -1.39
C -1.33 0.74 -1.28
O -1.49 -0.59 -1.72
C 0.60 -1.08 1.51
O 0.43 -0.95 2.87
O -0.55 -1.62 0.87
H 1.07 -0.69 -1.04
H 2.11 0.70 -0.74
H 0.19 2.24 -1.01
H 0.41 1.23 -2.44
H -1.68 0.85 -0.25
H -1.96 1.37 -1.91
H -1.27 -1.16 -0.97
H 1.46 -1.74 1.33
H 0.21 -0.02 3.02
H -0.84 -2.37 1.40

**O=C(CCCl)[C@H](O)c1ccco1, C8H9ClO3**

Harmonic vibrations (cm^-1): 24, 33, 54, 83, 99, 201, 213, 258, 335, 353, 391, 441, 502, 536, 609, 658, 684, 692, 746, 773, 828, 844, 885, 898, 932, 968, 984, 1023, 1035, 1098, 1108, 1148, 1181, 1210, 1219, 1236, 1251, 1280, 1332, 1358, 1406, 1424, 1438, 1454, 1485, 1547, 1642, 1776, 2991, 3036, 3106, 3115, 3173, 3263, 3280, 3295, 3702
Zero-point energy: 101.0 kcal/mol
Entropy at 298.15 K (vibrations below 60 cm^-1 counted as 60): 454.6 J/(mol K)
Rotational constants (GHz): 1.535, 0.443, 0.382

21
C8H9ClO3
O 0.69 1.49 1.85
C 0.66 0.60 1.04
C 0.35 -0.83 1.40
C 0.75 -1.16 2.82
Cl 2.53 -1.23 2.95
C 0.93 0.93 -0.43
O 1.10 2.30 -0.58
C -0.19 0.45 -1.30
C -1.30 1.06 -1.78
C -2.01 0.07 -2.53
C -1.28 -1.07 -2.43
O -0.16 -0.86 -1.68
H -0.74 -0.95 1.29
H 0.80 -1.52 0.69
H 0.42 -0.40 3.51
H 0.38 -2.13 3.12
H 1.84 0.38 -0.72
H 1.09 2.66 0.31
H -1.55 2.10 -1.65
H -2.93 0.18 -3.07
H -1.40 -2.06 -2.82

**O=C(CCF)[C@H](O)C(F)F, C5H7F3O2**

Harmonic vibrations (cm^-1): 47, 58, 96, 111, 117, 182, 238, 316, 344, 407, 434, 480, 491, 573, 673, 742, 817, 862, 1001, 1032, 1082, 1090, 1111, 1133, 1166, 1185, 1235, 1274, 1320, 1334, 1357, 1400, 1413, 1437, 1458, 1467, 1528, 1765, 3027, 3059, 3083, 3100, 3129, 3142, 3694
Zero-point energy: 78.6 kcal/mol
Entropy at 298.15 K (vibrations below 60 cm^-1 counted as 60): 427.3 J/(mol K)
Rotational constants (GHz): 1.901, 0.798, 0.643

17
C5H7F3O2
O -1.06 -0.84 1.22
C -0.21 -0.34 0.51
C 0.07 -0.81 -0.89
C -0.70 -2.06 -1.22
F -0.40 -2.44 -2.52
C 0.61 0.82 1.09
O 0.19 1.10 2.39
C 0.47 2.08 0.25
F 1.19 1.97 -0.89
F -0.82 2.28 -0.10
H 1.14 -0.97 -1.01
H -0.20 -0.01 -1.58
H -1.77 -1.90 -1.15
H -0.43 -2.89 -0.56
H 1.66 0.54 1.08
H -0.55 0.50 2.57
H 0.81 2.96 0.80

**O=C(CCF)[C@H](O)C1CCC1, C8H13FO2**

Harmonic vibrations (cm^-1): 36, 59, 76, 104, 117, 168, 212, 269, 292, 345, 385, 444, 460, 546, 578, 667, 699, 769, 791, 867, 887, 909, 941, 954, 967, 990, 1035, 1053, 1060, 1091, 1140, 1144, 1184, 1203, 1224, 1254, 1258, 1265, 1274, 1279, 1283, 1298, 1336, 1374, 1392, 1424, 1445, 1465, 1481, 1490, 1517, 1519, 1764, 3005, 3053, 3064, 3068, 3072, 3074, 3078, 3115, 3121, 3134, 3140, 3143, 3724
Zero-point energy: 128.1 kcal/mol
Entropy at 298.15 K (vibrations below 60 cm^-1 counted as 60): 444.5 J/(mol K)
Rotational constants (GHz): 1.546, 0.807, 0.625

24
C8H13FO2
O -1.08 0.57 -2.17
C -0.64 1.01 -1.13
C -1.50 1.84 -0.20
C -2.83 1.17 0.06
F -2.61 0.03 0.83
C 0.80 0.75 -0.75
O 1.50 0.22 -1.85
C 0.83 -0.21 0.44
C 0.34 -1.66 0.22
C 1.50 -2.13 1.13
C 2.20 -0.78 0.87
H -1.69 2.79 -0.70
H -0.99 2.05 0.74
H -3.30 0.86 -0.87
H -3.50 1.82 0.62
H 1.26 1.69 -0.45
H 0.83 0.02 -2.51
H 0.32 0.24 1.30
H 0.50 -1.97 -0.81
H -0.68 -1.89 0.52
H 1.18 -2.22 2.17
H 2.02 -3.04 0.84
H 2.71 -0.30 1.69
H 2.86 -0.84 0.00